# Geometry and vibrations (calculated, isolated molecules, Å, at the energy minimum)

## O/N=C/[C@H]1N[C@H]2C[C@H](C(F)F)OC[C@H]2O1, C8H12F2N2O3

27
C8H12F2N2O3
O -3.2880 -3.8801 -0.2550
N -2.4495 -3.1598 -1.1072
C -1.6518 -2.4243 -0.4443
C -0.6965 -1.5653 -1.2007
N -0.8901 -0.1553 -0.8791
C 0.4247 0.4452 -1.0975
C 0.5667 1.8243 -0.4726
C 0.6333 1.7380 1.0424
C 0.9912 3.0676 1.6612
F 0.1281 4.0205 1.2162
F 0.8661 3.0110 3.0061
O 1.6557 0.8466 1.4407
C 1.3267 -0.4801 1.0702
C 1.2875 -0.6281 -0.4463
O 0.6381 -1.8499 -0.7916
H -3.8176 -4.3961 -0.8667
H -1.6510 -2.3939 0.6413
H -0.7905 -1.7828 -2.2707
H -1.6047 0.2534 -1.4666
H 0.6777 0.5000 -2.1641
H -0.2594 2.4646 -0.7817
H 1.4911 2.2790 -0.8375
H -0.3300 1.4165 1.4530
H 2.0083 3.3785 1.4239
H 0.3511 -0.7550 1.4812
H 2.0856 -1.1289 1.4998
H 2.2972 -0.6454 -0.8545

Vibrational wavenumbers, cm⁻¹: 29, 49, 72, 85, 142, 156, 204, 252, 256, 271, 301, 360, 384, 419, 424, 460, 465, 507, 540, 574, 602, 639, 695, 750, 826, 878, 901, 942, 946, 975, 1012, 1023, 1051, 1071, 1098, 1106, 1118, 1132, 1144, 1157, 1171, 1180, 1189, 1258, 1266, 1278, 1293, 1306, 1320, 1354, 1358, 1368, 1372, 1390, 1394, 1406, 1425, 1440, 1463, 1465, 1483, 1504, 1706, 2979, 3004, 3027, 3031, 3045, 3088, 3100, 3104, 3130, 3145, 3546, 3842
Zero-point energy: 135.0 kcal/mol
Entropy at 298.15 K (vibrations below 60 cm^-1 counted as 60): 485.0 J/(mol K)
Rotational constants (GHz): 1.244, 0.266, 0.258

## O/N=C/[C@H]1NCC[C@]2(OC(F)(F)F)C[C@H](O)CC[C@H]12, C11H17F3N2O3

36
C11H17F3N2O3
O 0.4439 -1.0001 4.7383
N 0.5671 -0.6833 3.3805
C -0.4910 -0.1240 2.9515
C -0.5649 0.3892 1.5425
N -0.4524 1.8453 1.6484
C -0.4894 2.4963 0.3478
C 0.5616 1.9550 -0.6186
C 0.4236 0.4470 -0.7810
O 1.5969 -0.1346 -1.4510
C 2.1856 0.4573 -2.4885
F 2.9379 1.5113 -2.1397
F 2.9908 -0.4267 -3.0620
F 1.3307 0.8990 -3.4217
C -0.8238 0.0632 -1.5784
C -0.9918 -1.4425 -1.7345
O -2.1563 -1.7423 -2.4902
C -1.0016 -2.1179 -0.3755
C 0.2547 -1.7672 0.4180
C 0.4541 -0.2560 0.5872
H 1.2844 -1.4206 4.9331
H -1.3283 0.0672 3.6174
H -1.5788 0.1877 1.1828
H 0.4245 2.0625 2.1102
H -0.3367 3.5646 0.4929
H -1.4929 2.3754 -0.0640
H 0.4760 2.4517 -1.5862
H 1.5513 2.1757 -0.2160
H -1.7008 0.4478 -1.0508
H -0.8077 0.5372 -2.5576
H -0.1664 -1.8371 -2.3272
H -2.9224 -1.4936 -1.9672
H -1.9008 -1.8004 0.1653
H -1.0777 -3.1971 -0.5069
H 1.1229 -2.1685 -0.1058
H 0.2311 -2.2405 1.3971
H 1.4465 -0.0808 1.0095

Vibrational wavenumbers, cm⁻¹: 39, 48, 69, 83, 107, 131, 146, 158, 189, 200, 239, 259, 278, 288, 328, 336, 350, 362, 408, 411, 428, 439, 463, 480, 490, 504, 542, 553, 618, 627, 641, 690, 729, 790, 807, 811, 870, 883, 909, 920, 937, 950, 965, 986, 1003, 1018, 1031, 1050, 1082, 1091, 1101, 1134, 1145, 1162, 1174, 1179, 1190, 1205, 1210, 1246, 1252, 1262, 1285, 1288, 1310, 1321, 1329, 1346, 1351, 1365, 1381, 1388, 1392, 1394, 1403, 1411, 1434, 1442, 1488, 1489, 1501, 1503, 1507, 1511, 1703, 3002, 3026, 3040, 3048, 3052, 3056, 3066, 3078, 3094, 3098, 3107, 3120, 3123, 3132, 3493, 3821, 3841
Zero-point energy: 184.0 kcal/mol
Entropy at 298.15 K (vibrations below 60 cm^-1 counted as 60): 556.0 J/(mol K)
Rotational constants (GHz): 0.518, 0.259, 0.227

## O/N=C/[C@H]1NCC[C@]2(OC(F)(F)F)C[C@H](O)CC[C@@H]12, C11H17F3N2O3

36
C11H17F3N2O3
O -1.7245 -3.3242 2.4665
N -2.2264 -2.2738 1.6829
C -1.3846 -1.3199 1.6159
C -1.7830 -0.0917 0.8452
N -1.8169 1.1220 1.6628
C -0.4964 1.5763 2.0935
C 0.3321 1.9314 0.8692
C 0.4521 0.7629 -0.0985
O 1.1654 -0.3707 0.5135
C 2.3832 -0.2653 1.0445
F 3.2705 0.3592 0.2630
F 2.3989 0.3814 2.2204
F 2.8324 -1.4936 1.2685
C 1.1133 1.1643 -1.4133
C 1.2159 0.0019 -2.3833
O 1.7970 0.5305 -3.5689
C -0.1542 -0.6042 -2.6487
C -0.8491 -1.0041 -1.3501
C -0.9365 0.1869 -0.4025
H -2.4385 -3.9647 2.4380
H -0.4295 -1.3915 2.1260
H -2.8006 -0.2791 0.4977
H -2.4124 0.9693 2.4658
H -0.6323 2.4649 2.7081
H 0.0377 0.8390 2.7014
H 1.3187 2.2942 1.1562
H -0.1705 2.7350 0.3282
H 0.4867 1.9339 -1.8699
H 2.0944 1.6026 -1.2495
H 1.8738 -0.7629 -1.9579
H 1.9117 -0.1887 -4.1931
H -0.7521 0.1419 -3.1790
H -0.0534 -1.4693 -3.3082
H -1.8549 -1.3723 -1.5580
H -0.3085 -1.8202 -0.8683
H -1.4596 0.9988 -0.9180

Vibrational wavenumbers, cm⁻¹: 8, 44, 57, 80, 105, 141, 168, 174, 204, 207, 254, 257, 273, 292, 300, 321, 335, 369, 398, 404, 435, 454, 475, 488, 491, 520, 560, 574, 591, 610, 641, 688, 739, 761, 802, 812, 851, 884, 912, 922, 936, 961, 973, 1007, 1012, 1024, 1037, 1058, 1085, 1088, 1105, 1138, 1160, 1168, 1177, 1181, 1185, 1205, 1230, 1238, 1246, 1261, 1276, 1282, 1298, 1314, 1327, 1344, 1348, 1352, 1357, 1383, 1401, 1402, 1411, 1416, 1446, 1449, 1483, 1492, 1493, 1498, 1509, 1524, 1690, 3015, 3017, 3026, 3028, 3049, 3053, 3059, 3062, 3074, 3093, 3097, 3110, 3133, 3154, 3532, 3841, 3842
Zero-point energy: 184.1 kcal/mol
Entropy at 298.15 K (vibrations below 60 cm^-1 counted as 60): 553.5 J/(mol K)
Rotational constants (GHz): 0.451, 0.323, 0.273

## O/N=C/[C@H]1NCC[C@@]2(OC(F)(F)F)C[C@H](O)CC[C@H]12, C11H17F3N2O3

36
C11H17F3N2O3
O 2.2493 1.8413 3.7884
N 1.5549 1.4265 2.6422
C 1.9553 0.2799 2.2659
C 1.3532 -0.4080 1.0721
N 0.8239 -1.6939 1.5352
C -0.5823 -1.5858 1.8929
C -1.4881 -1.1795 0.7157
C -0.7434 -0.3610 -0.3429
O 0.0300 -1.2113 -1.2861
C -0.4442 -2.3613 -1.7669
F 0.2778 -2.6893 -2.8304
F -0.3343 -3.3745 -0.8884
F -1.7263 -2.3170 -2.1336
C -1.6957 0.5190 -1.1512
C -1.0067 1.4846 -2.1143
O -0.4667 0.8300 -3.2532
C 0.0459 2.3092 -1.3828
C 1.0406 1.4166 -0.6542
C 0.3396 0.4812 0.3271
H 1.8625 2.7009 3.9677
H 2.7248 -0.2515 2.8198
H 2.1742 -0.6363 0.3876
H 0.9365 -2.3853 0.8081
H -0.9118 -2.5335 2.3144
H -0.6564 -0.8414 2.6876
H -1.9608 -2.0476 0.2625
H -2.3006 -0.5506 1.0831
H -2.2563 1.1149 -0.4268
H -2.4125 -0.0979 -1.6904
H -1.7666 2.1532 -2.5189
H 0.1022 0.1199 -2.9464
H -0.4563 2.9581 -0.6594
H 0.5543 2.9491 -2.1034
H 1.7638 2.0219 -0.1073
H 1.6079 0.8226 -1.3756
H -0.1877 1.0968 1.0622

Vibrational wavenumbers, cm⁻¹: 42, 58, 68, 81, 99, 107, 152, 176, 196, 200, 254, 261, 266, 286, 329, 364, 374, 398, 401, 404, 432, 458, 467, 494, 501, 529, 553, 588, 631, 637, 667, 700, 733, 764, 812, 835, 840, 856, 876, 925, 933, 961, 970, 974, 991, 1010, 1020, 1041, 1066, 1092, 1101, 1128, 1141, 1159, 1170, 1176, 1181, 1208, 1214, 1248, 1254, 1269, 1281, 1286, 1296, 1321, 1331, 1358, 1362, 1370, 1379, 1386, 1392, 1395, 1400, 1403, 1435, 1444, 1473, 1487, 1497, 1504, 1506, 1512, 1702, 3027, 3033, 3039, 3044, 3048, 3050, 3064, 3074, 3093, 3097, 3103, 3117, 3129, 3133, 3565, 3829, 3844
Zero-point energy: 184.3 kcal/mol
Entropy at 298.15 K (vibrations below 60 cm^-1 counted as 60): 553.1 J/(mol K)
Rotational constants (GHz): 0.569, 0.300, 0.233